Computed tautomeric equilibria (gas phase, 298.15 K, ±0.014 eV)

tautomer A: tautomer B, ΔH (A to B) (eV), ΔG (A to B) (eV)
CC(=NO)C(=O)O: CC(N=O)=C(O)O, 1.108, 1.124
CC(=NO)C(=O)O: CC(N=O)C(=O)O, 0.844, 0.819
CC(=NO)C(C)C: CC(C)C(C)N=O, 0.764, 0.757
CC(=NO)C(F)F: CC(N=O)C(F)F, 0.757, 0.774
CC(=NO)C1CC1: CC(N=O)C1CC1, 0.770, 0.747
CC(=NO)C1CCC1: CC(N=O)C1CCC1, 0.739, 0.723
CC(=NO)P(C)C: CC(N=O)P(C)C, 0.684, 0.687